Computed vibrations of C[C@H]1NC(=O)[C@@H]1c1ccncc1, C9H10N2O (gas phase, harmonic):

Harmonic vibrations (cm^-1): 27, 70, 110, 119, 228, 252, 262, 326, 375, 382, 435, 490, 542, 575, 676, 701, 718, 750, 807, 877, 886, 898, 922, 984, 998, 1008, 1010, 1078, 1094, 1099, 1114, 1119, 1192, 1199, 1233, 1244, 1254, 1284, 1338, 1362, 1387, 1408, 1425, 1443, 1496, 1505, 1534, 1602, 1648, 1850, 3038, 3058, 3068, 3118, 3124, 3169, 3176, 3188, 3208, 3621
Zero-point energy: 111.7 kcal/mol
Entropy at 298.15 K (vibrations below 60 cm^-1 counted as 60): 422.9 J/(mol K)
Rotational constants (GHz): 1.764, 0.665, 0.506